## Isomers (calculated, isolated molecules, 298.15 K)

### C8H13NO2S (±0.5 kcal/mol)

| isomer | enthalpy above the lowest of these (kcal/mol) |
| --- | --- |
| C[S@](=O)[C@](O)(C#N)CC1CCC1 | 17.6 |
| C=C[C@H](S/C=C\COC)C(N)=O | 6.1 |
| C=C[C@H](S/C=C/C(=O)O)N(C)C | 0.8 |
| C=C[C@H](S/C=C/N(C)C)C(=O)O | 0.3 |
| C=C[C@H](CN)S/C=C\OC(C)=O | 0.0 |

### C10H20NO3PS (±0.3 kcal/mol)

| isomer | enthalpy above the lowest of these (kcal/mol) |
| --- | --- |
| CO[C@]1(P(C)C)[C@@H]2[C@H]1CCC[C@H]2S(N)(=O)=O | 1.1 |
| CO[C@]1(P(C)C)[C@H]2[C@@H](S(N)(=O)=O)CCC[C@H]21 | 0.5 |
| CO[C@]1(P(C)C)[C@H]2[C@@H]1CCC[C@H]2S(N)(=O)=O | 0.0 |

### C10H15F3O (±0.6 kcal/mol)

| isomer | enthalpy above the lowest of these (kcal/mol) |
| --- | --- |
| C=C[C@H](O/C=C/C(C)(C)C)C(F)(F)F | 44.7 |
| C=CO[C@H](/C=C/C(C)(C)C)C(F)(F)F | 41.6 |
| OCC[C@]12CCCC[C@@]1(C(F)(F)F)C2 | 27.7 |
| CC(=O)CC[C@H](CC1CC1)C(F)(F)F | 26.4 |
| CC(C)(C)C/C=C/C(=O)CC(F)(F)F | 17.2 |
| CC(C)(C)CC(=O)/C=C/CC(F)(F)F | 16.6 |
| FC(F)[C@H]1OCC[C@H]2C[C@@H](F)CC[C@@H]21 | 15.9 |
| CO[C@H]1C[C@H]2CCC[C@H]2[C@@H]1C(F)(F)F | 14.5 |
| CC(C)[C@H]1CCC(=O)[C@@H](C(F)(F)F)C1 | 3.9 |
| CC(C)(C)[C@H]1CC[C@H](C(F)(F)F)C1=O | 3.5 |
| FC(F)(F)O[C@H]1CCC[C@H]2CCC[C@@H]21 | 1.3 |
| CC(C)[C@H]1C[C@@H](C(F)(F)F)CCC1=O | 0.0 |

### C13H13BrO2 (±0.7 kcal/mol)

| isomer | enthalpy above the lowest of these (kcal/mol) |
| --- | --- |
| C#Cc1c(C(=O)O)c(Br)cc(C)c1C(C)C | 4.6 |
| COc1ccc([C@H](Br)Cc2ccco2)cc1 | 0.0 |